Tautomers (computed, gas phase, 298.15 K, from a machine-learned potential, ±0.6 kcal/mol)

tautomer A: tautomer B | ΔH (A to B) (kcal/mol) | ΔG (A to B) (kcal/mol)
C=C(O)NCC(=O)CC1CC1: CC(=O)NCC(=O)CC1CC1 | -25.0 | -26.0
CC(O)=NCC(O)=CC1CC1: CC(=O)NCC(=O)CC1CC1 | -23.1 | -24.9
CC(=O)NCC(O)=CC1CC1: CC(=O)NCC(=O)CC1CC1 | -7.4 | -8.3
C=C(O)NCC(O)=CC1CC1: CC(=O)NCC(=O)CC1CC1 | -34.6 | -35.9
C=C(O)C1C=C(c2ccccc2)C(=O)O1: CC(=O)c1cc(-c2ccccc2)c(O)o1 | -2.2 | -3.0
CC(O)=C1C=C(c2ccccc2)C(=O)O1: CC(=O)c1cc(-c2ccccc2)c(O)o1 | 8.6 | 7.8
CC(=O)C1C=C(c2ccccc2)C(=O)O1: CC(=O)c1cc(-c2ccccc2)c(O)o1 | 9.5 | 9.1
C=C(O)C1=CC(c2ccccc2)C(=O)O1: CC(=O)c1cc(-c2ccccc2)c(O)o1 | -5.8 | -6.4